Enthalpies of isomers (calculated, isolated molecules, 298.15 K)

C17H18N2O4S (±1.4 kJ/mol)

isomer,relative enthalpy (kJ/mol)
C=C(C(C)=O)[C@]1(C#N)C[C@@H]2Cc3cccnc3O[C@H]2[C@H]1S(C)(=O)=O,23
C=C(C(C)=O)[C@]1(C#N)C[C@H]2Cc3cccnc3O[C@H]2[C@@H]1S(C)(=O)=O,9
C=C(C(C)=O)[C@]1(C#N)C[C@@H]2Cc3cccnc3O[C@H]2[C@@H]1S(C)(=O)=O,9
C=C(C(C)=O)[C@]1(C#N)C[C@@H]2Cc3cccnc3O[C@@H]2[C@H]1S(C)(=O)=O,0

C5H9F3N2O (±0.9 kJ/mol)

isomer,relative enthalpy (kJ/mol)
CN(C)C/N=C/OC(F)(F)F,1
CN(C)C/N=C\OC(F)(F)F,0

C9H16N2O (±2 kJ/mol)

isomer,relative enthalpy (kJ/mol)
C=C(C=O)[C@]1(NC)CCCNC1,174
CC(=O)[C@H]1CN[C@@H]2CC[C@@H]2CN1,171
CC(=O)N[C@H]1CC[C@H]2CNC[C@H]21,9
CC(=O)N[C@H]1NC[C@H]2CCC[C@H]21,0